Acidities of COCC(=O)c1cccc(C)c1 (calculated, gas phase, 298.15 K, ±0.5 kcal/mol)

ion formed,atom,deprotonation enthalpy (kcal/mol)
CO[CH-]C(=O)c1cccc(C)c1,C,358.6